Computed reaction energies (isolated molecules, 298.15 K, machine-learned potential, ±3 kJ/mol)

| reaction | type | reaction enthalpy (kJ/mol) | ΔG (kJ/mol) |
| --- | --- | --- | --- |
| CC(=O)Nc1ncc2c(n1)CCCC2 + methane (C) = ethane (CC) + O=CNc1ncc2c(n1)CCCC2 | exchange of groups with methane | 29 | 25 |
| CC(=O)Nc1ncc2c(n1)CCCC2 + water (O) = acetic acid (CC(=O)O) + Nc1ncc2c(n1)CCCC2 | hydrolysis of the C(=O)-N bond | -8 | -16 |
| O=C(CS)Nc1cccc(C(=O)O)c1 + nitric acid (O[N+](=O)[O-]) = O=C(CS)Nc1cc(C(=O)O)ccc1[N+](=O)[O-] + water (O) | nitration of the aromatic ring with nitric acid | -107 | -99 |
| O=C(CS)Nc1cccc(C(=O)O)c1 = O=C(CS)Nc1ccccc1 + carbon dioxide (O=C=O) | loss of carbon dioxide | -16 | -62 |
| [N-]=[N+]=NCCC1CCC1 + methane (C) = methylcyclobutane (CC1CCC1) + CCN=[N+]=[N-] | exchange of groups with methane | 13 | 3 |
| [N-]=[N+]=NCCC1CCC1 + acetylene (C#C) = c1cn(CCC2CCC2)nn1 | addition of acetylene to the azide | -280 | -227 |
| CC(C)C1CCCC1C + chlorine (ClCl) = CC(C)C1CCCC1(C)Cl + hydrogen chloride (Cl) | chlorination of a saturated carbon | -137 | -134 |
| CC(C)C1CCCC1C + methane (C) = CC1CCCC1C + propane (CCC) | exchange of groups with methane | 15 | 5 |
| N#CC1CCC(=O)C([N+](=O)[O-])C1 + methanol (CO) = COC1(O)CCC(C#N)CC1[N+](=O)[O-] | addition of methanol to the carbonyl group | -65 | -8 |
| N#CC1CCC(=O)C([N+](=O)[O-])C1 + water (O) = NC(=O)C1CCC(=O)C([N+](=O)[O-])C1 | addition of water to the C≡N bond | -79 | -32 |
| COP(=O)(OC)Oc1ccc(C=O)cc1 + nitric acid (O[N+](=O)[O-]) = COP(=O)(OC)Oc1ccc(C=O)c([N+](=O)[O-])c1 + water (O) | nitration of the aromatic ring with nitric acid | -99 | -93 |
| COP(=O)(OC)Oc1ccc(C=O)cc1 + water (O) = methanol (CO) + COP(=O)(O)Oc1ccc(C=O)cc1 | hydrolysis of the phosphate | 14 | 10 |
| CSc1cc(C(=O)OCN2CCCCC2)ccc1NN + chlorine (ClCl) = CSc1c(NN)ccc(C(=O)OCN2CCCCC2)c1Cl + hydrogen chloride (Cl) | chlorination of the aromatic ring | -93 | -91 |
| CSc1cc(C(=O)OCN2CCCCC2)ccc1NN + methane (C) = CSc1cc(C)ccc1NN + O=COCN1CCCCC1 | exchange of groups with methane | 52 | 34 |
| C#CCP(C)c1ccccc1C(=O)O + hydrogen ([H][H]) = C=CCP(C)c1ccccc1C(=O)O | hydrogenation of the C#C bond to C=C | -166 | -129 |
| C#CCP(C)c1ccccc1C(=O)O = C#CCP(C)c1ccccc1 + carbon dioxide (O=C=O) | loss of carbon dioxide | -24 | -72 |